Reaction thermochemistry, computed (gas phase, 298.15 K, from a machine-learned potential, ±0.7 kcal/mol):

| reaction | type | heat of reaction (kcal/mol) |
| --- | --- | --- |
| C=C(C)C1CCC(=O)N1 + C=CC=C (1,3-butadiene) = CC1(C2CCC(=O)N2)CC=CCC1 | Diels-Alder reaction with 1,3-butadiene | -38.0 |
| C=C(C)C1CCC(=O)N1 + Br (hydrogen bromide) = CC(C)(Br)C1CCC(=O)N1 | addition of hydrogen bromide to the C=C bond | -19.2 |
| CN(C)CNC(=O)OC[N+](=O)[O-] + O (water) = CN(C)CN + O=C(O)OC[N+](=O)[O-] | hydrolysis of the C(=O)-N bond | 11.5 |
| CN(C)CNC(=O)OC[N+](=O)[O-] + 3 [H][H] (hydrogen) = CN(C)CNC(=O)OCN + 2 O (water) | reduction of the nitro group with hydrogen | -108.8 |
| FC(F)(F)CNc1ccccc1 + ClCl (chlorine) = FC(F)(F)CNc1ccccc1Cl + Cl (hydrogen chloride) | chlorination of the aromatic ring | -30.6 |
| FC(F)(F)CNc1ccccc1 + ClCl (chlorine) = FC(F)(F)CNc1cccc(Cl)c1 + Cl (hydrogen chloride) | chlorination of the aromatic ring | -29.6 |
| CC(=O)OCNC(=O)OCS(C)(=O)=O + O (water) = CC(=O)OCNC(=O)O + CS(=O)(=O)CO | hydrolysis of the C(=O)-O bond | -0.4 |
| CC(=O)OCNC(=O)OCS(C)(=O)=O + O (water) = CC(=O)O (acetic acid) + CS(=O)(=O)COC(=O)NCO | hydrolysis of the C(=O)-O bond | 2.0 |